## Conformers of CC(C)(C)[C@@H](C[N@@]1[C@@H](Cl)[C@@H]1[Si](C)(C)C)n1cccn1, computed (gas phase, atoms numbered as in the SMILES, hydrogens last, ±0.1 kcal/mol)

conformer,shape,energy above the lowest (kcal/mol)
1,C1-C2-C5-C6 74°; C2-C5-C6-N7 -166°; C5-C6-N7-C8 -175°; C8-C10-Si11-C12 52°; C2-C5-N15-C16 100°,0.00
2,C1-C2-C5-C6 -48°; C2-C5-C6-N7 -170°; C5-C6-N7-C8 91°; C8-C10-Si11-C12 108°; C2-C5-N15-C16 107°,0.13
3,C1-C2-C5-C6 -49°; C2-C5-C6-N7 -153°; C5-C6-N7-C8 -145°; C8-C10-Si11-C12 -110°; C2-C5-N15-C16 -75°,0.76
4,C1-C2-C5-C6 72°; C2-C5-C6-N7 -157°; C5-C6-N7-C8 -158°; C8-C10-Si11-C12 147°; C2-C5-N15-C16 -74°,0.78
5,C1-C2-C5-C6 -43°; C2-C5-C6-N7 -71°; C5-C6-N7-C8 -164°; C8-C10-Si11-C12 -30°; C2-C5-N15-C16 104°,2.66